**Tautomers (computed, isolated molecules, 298.15 K, machine-learned potential, ±0.02 eV)**

| tautomer A | tautomer B | ΔH (A to B) (eV) | ΔG (A to B) (eV) |
| --- | --- | --- | --- |
| C#CCOC(=O)NC[N+](=O)[O-] | C#CCOC(O)=NC[N+](=O)[O-] | 0.822 | 0.852 |
| C#CCOC(=O)NC[N+](=O)[O-] | C#CCOC(O)=NC=[N+]([O-])O | 0.976 | 1.010 |
| C#CCOC(=O)NC[N+](=O)[O-] | C#CCOC(=O)NC=[N+]([O-])O | 0.465 | 0.451 |
| O=C(O)CBS | OC(O)=CBS | 0.703 | 0.722 |
| NCCNC(=O)CC(N)=O | NCCN=C(O)CC(N)=O | 0.584 | 0.622 |
| NCCNC(=O)CC(N)=O | N=C(O)C=C(O)NCCN | 1.158 | 1.222 |
| NCCNC(=O)CC(N)=O | N=C(O)CC(=O)NCCN | 0.611 | 0.612 |
| NCCNC(=O)CC(N)=O | NCCNC(=O)C=C(N)O | 0.455 | 0.471 |
| CC(=O)NC1CN1C(N)=O | CC(O)=NC1CN1C(=N)O | 1.200 | 1.241 |
| CC(=O)NC1CN1C(N)=O | CC(O)=NC1CN1C(N)=O | 0.610 | 0.668 |
| CC(=O)NC1CN1C(N)=O | C=C(O)NC1CN1C(N)=O | 1.107 | 1.143 |
| CC(=O)NC1CN1C(N)=O | C=C(O)NC1CN1C(=N)O | 1.827 | 1.914 |
| COC(=O)C1CC(C(=O)O)C(=O)O1 | COC(O)=C1CC(C(=O)O)C(=O)O1 | 1.223 | 1.177 |
| COC(=O)C1CC(C(=O)O)C(=O)O1 | COC(=O)C1CC(=C(O)O)C(=O)O1 | 0.447 | 0.456 |
| COC(=O)C1CC(C(=O)O)C(=O)O1 | COC(O)=C1CC(C(=O)O)=C(O)O1 | 1.531 | 1.514 |
| COC(=O)C1CC(C(=O)O)C(=O)O1 | COC(=O)C1CC(C(=O)O)=C(O)O1 | 0.444 | 0.446 |
| CC(=O)C(=O)CS(C)(=O)=O | C=C(O)C(O)=CS(C)(=O)=O | 0.483 | 0.541 |
| CC(=O)C(=O)CS(C)(=O)=O | C=C(O)C(=O)CS(C)(=O)=O | 0.235 | 0.277 |
| CC(=O)C(=O)CS(C)(=O)=O | CC(=O)C(O)=CS(C)(=O)=O | 0.086 | 0.120 |